# Geometry and vibrations, calculated (gas phase, Å, at the energy minimum)

## C=C[C@H]1CC[C@@H]2CSCN[C@]21SC1CCC1, C13H21NS2

Vibrational wavenumbers, cm⁻¹: 29, 52, 68, 83, 108, 127, 145, 184, 202, 221, 252, 270, 314, 336, 339, 362, 386, 395, 450, 459, 487, 571, 605, 647, 672, 697, 704, 745, 759, 774, 781, 788, 848, 875, 878, 911, 926, 936, 943, 944, 960, 966, 1023, 1033, 1036, 1040, 1070, 1078, 1091, 1091, 1098, 1133, 1157, 1171, 1179, 1185, 1219, 1224, 1246, 1257, 1259, 1266, 1274, 1280, 1284, 1287, 1299, 1315, 1322, 1325, 1330, 1342, 1351, 1397, 1461, 1465, 1478, 1478, 1481, 1485, 1488, 1508, 1509, 1684, 3021, 3050, 3054, 3059, 3061, 3068, 3077, 3078, 3081, 3092, 3101, 3105, 3116, 3119, 3136, 3137, 3137, 3145, 3147, 3236, 3498
Zero-point energy: 202.2 kcal/mol
Entropy at 298.15 K (vibrations below 60 cm^-1 counted as 60): 529.2 J/(mol K)
Rotational constants (GHz): 0.535, 0.388, 0.320

37
C=C[C@H]1CC[C@@H]2CSCN[C@]21SC1CCC1 C13H21NS2
H -0.949 -3.628 -0.506
C 0.340 -0.571 -0.102
H -2.568 3.022 1.910
H 0.447 2.814 2.430
N 1.604 0.130 -0.260
H -1.936 -2.062 -1.993
C -0.373 2.721 0.402
C -0.946 -2.616 -0.103
C -1.335 1.586 0.830
C 0.442 0.220 -3.510
H 1.079 -2.422 -0.785
C 1.253 -2.495 1.311
C 0.480 -2.095 0.070
H 0.485 -1.749 -2.820
H 0.573 2.425 -0.041
H -1.464 -2.638 0.855
H 3.480 0.380 0.597
S 2.946 -1.841 1.200
H 1.356 -3.577 1.381
H -1.039 0.498 -1.409
H -2.163 1.352 0.164
H 2.020 -0.142 -1.145
H 0.973 -0.002 -4.424
H -1.791 1.884 3.030
H -0.426 4.303 2.019
C 2.530 -0.096 0.827
H -2.507 -1.171 -0.593
H 2.118 0.353 1.728
H 0.134 1.245 -3.346
C -0.581 -0.487 -1.337
C -1.621 -1.598 -1.060
H 0.769 -2.140 2.221
C -1.678 2.421 2.090
S -0.541 0.064 1.385
H -0.895 3.413 -0.260
C -0.382 3.229 1.861
C 0.167 -0.732 -2.617

## C=C[C@H]1CC[C@H]2NCCC[C@@H](/C=N/c3ccc(Cl)cc3)[C@@H]2C1, C19H25ClN2

Vibrational wavenumbers, cm⁻¹: 17, 27, 29, 53, 73, 99, 114, 128, 146, 182, 198, 217, 255, 276, 308, 313, 329, 333, 347, 363, 381, 410, 421, 427, 458, 479, 495, 514, 530, 534, 565, 595, 633, 644, 690, 728, 737, 776, 796, 821, 827, 832, 845, 856, 871, 910, 919, 934, 940, 957, 962, 976, 978, 986, 1019, 1022, 1026, 1032, 1042, 1063, 1077, 1105, 1108, 1116, 1119, 1126, 1143, 1159, 1167, 1184, 1185, 1195, 1225, 1233, 1243, 1248, 1265, 1288, 1300, 1309, 1315, 1320, 1323, 1335, 1339, 1347, 1361, 1374, 1381, 1385, 1388, 1393, 1395, 1405, 1413, 1430, 1433, 1456, 1488, 1492, 1493, 1495, 1500, 1505, 1508, 1523, 1616, 1640, 1689, 1696, 2930, 2937, 3003, 3014, 3018, 3024, 3027, 3029, 3035, 3045, 3053, 3064, 3071, 3073, 3074, 3075, 3084, 3127, 3149, 3187, 3198, 3210, 3214, 3234, 3527
Zero-point energy: 256.0 kcal/mol
Entropy at 298.15 K (vibrations below 60 cm^-1 counted as 60): 605.3 J/(mol K)
Rotational constants (GHz): 0.442, 0.115, 0.104

47
C=C[C@H]1CC[C@H]2NCCC[C@@H](/C=N/c3ccc(Cl)cc3)[C@@H]2C1 C19H25ClN2
H -0.032 2.641 -2.033
N -1.097 -1.273 -1.748
H 1.479 -0.998 -2.595
C 3.145 1.265 -1.939
H -2.993 -2.117 -1.685
C 1.387 0.875 -3.675
H -1.499 0.412 4.812
H -2.912 -0.631 -2.634
H -2.486 1.634 -1.244
H -0.865 -2.030 -2.376
C -0.552 -1.334 5.632
H -0.641 -0.987 0.964
H 2.218 0.628 -4.338
C -2.549 -1.122 -1.717
Cl 0.692 -3.516 6.631
C -0.665 0.075 1.225
H 2.752 1.469 0.134
N -0.475 0.479 2.419
C 0.750 2.048 -1.546
H 0.930 0.148 -0.586
C -2.378 1.043 -0.331
H 4.407 0.801 -0.326
C -0.182 -0.498 3.395
C 0.358 -2.356 5.388
H 3.894 0.949 -2.660
C 1.015 -2.451 4.170
C 0.743 -0.398 -3.137
H 1.735 -3.240 4.007
C -0.409 -0.063 -2.198
C -0.899 1.036 0.099
C 1.875 1.798 -2.551
H -2.884 -0.923 0.390
H -2.931 1.575 0.445
H -4.109 -0.184 -0.618
C -0.807 -0.400 4.639
H 0.373 -1.003 -3.968
H -1.115 0.569 -2.762
H 1.118 2.648 -0.712
H 1.264 -1.574 2.229
C -3.031 -0.328 -0.514
H 2.137 2.756 -3.014
C 3.444 1.175 -0.644
H 0.650 1.414 -4.277
C 0.129 0.752 -1.023
C 0.742 -1.521 3.175
H -1.044 -1.271 6.591
H -0.683 2.027 0.506

## C=C[C@H]1CC[C@H]2NCCC[C@@]12/N=C/c1cnsn1, C13H18N4S

Vibrational wavenumbers, cm⁻¹: 29, 50, 63, 80, 109, 119, 129, 165, 190, 205, 236, 288, 310, 336, 351, 394, 405, 460, 491, 505, 532, 542, 577, 600, 613, 674, 691, 713, 730, 776, 790, 808, 824, 853, 874, 894, 901, 914, 932, 952, 965, 991, 998, 1007, 1026, 1035, 1035, 1054, 1067, 1077, 1092, 1138, 1157, 1175, 1199, 1214, 1220, 1233, 1249, 1271, 1286, 1310, 1312, 1317, 1328, 1335, 1347, 1372, 1379, 1382, 1384, 1400, 1409, 1425, 1459, 1479, 1488, 1492, 1499, 1514, 1523, 1524, 1686, 1689, 2948, 2992, 3016, 3037, 3044, 3055, 3065, 3085, 3091, 3095, 3097, 3105, 3115, 3148, 3159, 3237, 3242, 3525
Zero-point energy: 189.7 kcal/mol
Entropy at 298.15 K (vibrations below 60 cm^-1 counted as 60): 535.7 J/(mol K)
Rotational constants (GHz): 0.658, 0.220, 0.188

36
C=C[C@H]1CC[C@H]2NCCC[C@@]12/N=C/c1cnsn1 C13H18N4S
H 3.175 1.037 -0.552
C 2.266 1.047 1.396
N -2.437 3.871 -0.392
N 0.919 1.075 1.956
H 2.848 0.171 1.719
H 0.206 -4.108 -1.096
C 0.081 -0.052 1.562
C -0.002 -0.231 0.035
C 1.398 -0.183 -0.589
H 0.972 -2.932 0.583
N -0.840 0.703 -0.705
C -1.203 1.797 -0.166
S -3.347 4.629 -1.503
H 2.791 1.934 1.747
H -1.025 -1.536 -2.226
C 0.481 -1.445 2.094
H -0.014 -1.646 3.043
H 1.554 -1.481 2.281
C -0.629 -1.639 -0.078
H -0.906 2.117 0.833
H 0.959 1.131 2.965
C -2.538 2.524 -2.250
H 1.676 1.954 -0.452
N -3.279 3.519 -2.697
C -0.623 -2.197 -1.466
H 1.945 -1.086 -0.305
C 2.174 1.041 -0.120
H -2.341 1.659 -2.862
C 0.084 -2.459 1.000
H -0.552 -3.258 1.379
C -0.192 -3.408 -1.817
H -0.238 -3.735 -2.846
H 1.296 -0.198 -1.674
H -1.677 -1.506 0.218
H -0.933 0.169 1.911
C -2.050 2.721 -0.926

## C=C[C@H]1CC[C@@H]2NCCC[C@]12/N=C/c1cnsn1, C13H18N4S

Vibrational wavenumbers, cm⁻¹: 30, 43, 74, 77, 96, 120, 134, 170, 192, 238, 285, 308, 320, 340, 350, 378, 400, 479, 493, 504, 530, 538, 569, 600, 657, 683, 692, 722, 768, 772, 795, 803, 813, 853, 862, 876, 901, 915, 933, 942, 950, 972, 993, 1001, 1020, 1032, 1034, 1054, 1072, 1079, 1107, 1120, 1159, 1165, 1183, 1202, 1218, 1222, 1237, 1265, 1279, 1307, 1315, 1326, 1329, 1334, 1353, 1366, 1373, 1376, 1383, 1397, 1409, 1424, 1455, 1482, 1488, 1492, 1500, 1517, 1523, 1527, 1688, 1688, 2946, 3037, 3040, 3043, 3045, 3055, 3075, 3085, 3089, 3095, 3097, 3112, 3120, 3146, 3161, 3234, 3240, 3529
Zero-point energy: 189.9 kcal/mol
Entropy at 298.15 K (vibrations below 60 cm^-1 counted as 60): 531.3 J/(mol K)
Rotational constants (GHz): 0.676, 0.230, 0.199

36
C=C[C@H]1CC[C@@H]2NCCC[C@]12/N=C/c1cnsn1 C13H18N4S
H -2.961 -2.426 0.067
C 2.888 0.855 1.672
C 0.274 -0.251 -0.396
H 3.061 -0.081 2.186
H -1.586 1.092 0.917
H 2.172 1.889 0.014
H 3.116 -1.614 0.757
C 0.979 -1.995 1.154
C -1.906 -2.192 -0.078
H 0.047 -0.140 1.725
N -1.715 4.990 -1.283
H -1.358 -3.146 -0.094
H -2.009 -2.124 -2.225
H 2.258 -2.348 -0.572
S -2.751 5.028 -0.024
N -0.207 1.099 -0.654
H -2.308 -0.581 -1.431
H 0.575 -2.972 0.890
C -0.092 -0.899 0.951
C -1.692 -1.482 -1.403
H -0.040 -0.578 -2.490
H -0.400 3.533 -2.003
C -0.221 -1.120 -1.561
C -1.574 2.969 -0.197
C -1.110 1.608 0.084
H -1.683 -1.740 1.904
H 2.206 -0.132 -1.368
H 1.274 -2.045 2.201
H 0.367 -2.040 -1.597
N -1.491 -1.312 1.008
C 2.325 0.915 0.466
C -1.135 3.806 -1.262
H 3.197 1.756 2.182
C 1.825 -0.245 -0.350
C 2.162 -1.623 0.234
N -2.488 3.542 0.575

## C=C[C@H]1CC[C@H]2NCCCC[C@@H]2C1, C12H21N

Vibrational wavenumbers, cm⁻¹: 66, 82, 119, 156, 203, 224, 269, 302, 321, 332, 356, 376, 404, 459, 475, 511, 518, 550, 605, 713, 726, 792, 813, 825, 850, 868, 884, 927, 933, 939, 972, 978, 999, 1013, 1026, 1062, 1068, 1084, 1100, 1116, 1123, 1136, 1148, 1182, 1194, 1207, 1231, 1256, 1266, 1281, 1306, 1314, 1326, 1334, 1338, 1349, 1371, 1379, 1385, 1386, 1390, 1396, 1403, 1408, 1421, 1455, 1477, 1484, 1488, 1491, 1496, 1499, 1506, 1514, 1689, 2966, 2974, 3002, 3006, 3012, 3017, 3022, 3023, 3026, 3031, 3060, 3062, 3068, 3069, 3073, 3079, 3080, 3124, 3152, 3236, 3547
Zero-point energy: 197.7 kcal/mol
Entropy at 298.15 K (vibrations below 60 cm^-1 counted as 60): 445.9 J/(mol K)
Rotational constants (GHz): 1.325, 0.552, 0.508

34
C=C[C@H]1CC[C@H]2NCCCC[C@@H]2C1 C12H21N
C -0.161 -1.319 -1.341
H 0.703 -1.307 3.530
C 0.109 1.727 -2.316
H 0.539 0.739 0.181
H 0.133 2.749 -1.947
H 1.306 1.389 2.254
C -0.558 -1.095 0.118
C -0.687 0.696 1.932
H -1.952 1.403 -2.509
H -1.615 -1.375 0.219
H 2.005 -0.828 0.824
H 1.184 0.298 -3.450
H -1.420 2.211 -0.209
H 2.270 -0.531 3.330
N 0.180 -1.929 1.063
C 1.290 -0.671 2.866
C -1.072 -0.534 -2.283
H -2.084 -0.939 -2.197
C 0.614 0.690 2.733
C 1.135 1.302 -3.051
H -1.399 -0.018 2.355
C 1.464 -1.438 1.559
C -0.466 0.394 0.448
H -0.771 -0.676 -3.322
H -2.462 0.796 -0.248
H -1.138 1.687 2.025
C -1.445 1.145 -0.452
H 2.088 -2.309 1.757
C -1.129 0.955 -1.942
H -0.228 -2.385 -1.575
H 0.883 -1.023 -1.473
H 1.962 1.960 -3.278
H 0.425 1.083 3.734
H 0.295 -2.849 0.663

## C=C[C@H]1CC[C@H]2SOC[C@]12N(C=C)CN1CCC[C@@H]1NN, C15H26N4OS

Vibrational wavenumbers, cm⁻¹: 23, 39, 64, 75, 85, 100, 112, 128, 132, 145, 178, 193, 207, 223, 253, 270, 292, 300, 312, 326, 344, 354, 368, 400, 407, 423, 483, 489, 517, 556, 559, 596, 614, 641, 670, 702, 711, 721, 763, 771, 808, 822, 859, 864, 889, 894, 913, 937, 948, 957, 961, 966, 981, 991, 994, 1007, 1022, 1032, 1036, 1049, 1072, 1076, 1080, 1089, 1102, 1107, 1131, 1156, 1177, 1182, 1194, 1210, 1218, 1231, 1247, 1252, 1267, 1276, 1284, 1297, 1305, 1313, 1319, 1323, 1329, 1332, 1342, 1347, 1361, 1364, 1368, 1374, 1390, 1398, 1411, 1433, 1467, 1469, 1488, 1492, 1500, 1502, 1507, 1509, 1529, 1534, 1674, 1686, 1699, 2944, 2967, 2989, 3021, 3022, 3050, 3054, 3054, 3061, 3081, 3089, 3096, 3105, 3111, 3121, 3131, 3138, 3138, 3159, 3173, 3175, 3233, 3259, 3424, 3533, 3546
Zero-point energy: 258.1 kcal/mol
Entropy at 298.15 K (vibrations below 60 cm^-1 counted as 60): 615.2 J/(mol K)
Rotational constants (GHz): 0.441, 0.226, 0.184

47
C=C[C@H]1CC[C@H]2SOC[C@]12N(C=C)CN1CCC[C@@H]1NN C15H26N4OS
N -0.153 -1.307 3.360
N 0.178 -2.687 3.258
C 0.882 -0.382 2.912
C -1.202 -2.157 0.184
C 2.380 -0.315 1.073
C -0.694 -1.356 -0.763
H 0.133 -2.916 2.272
H -2.767 0.048 -4.585
H -1.045 3.964 -1.102
C -2.636 -0.080 -2.483
H -1.562 -3.133 -0.106
H 1.141 -2.846 3.544
H -2.985 -0.594 -1.596
H 2.353 -1.348 4.233
S 1.938 2.222 -1.323
N 0.984 -0.456 1.464
C -1.683 1.054 -2.285
O 2.102 0.776 -2.205
H 4.158 -0.860 2.221
H -2.995 2.671 -1.598
C 0.167 2.248 -1.611
H -0.784 2.904 0.269
H 2.536 -0.709 0.070
H -3.800 -1.259 -3.785
H 0.063 2.654 -2.618
H -0.906 0.335 1.334
N -0.173 -0.080 -0.598
C 0.030 0.377 0.763
H -1.278 -1.865 1.221
H 0.541 0.607 3.254
C 2.324 -0.635 3.409
H -1.584 1.562 -3.250
H -0.396 -1.123 4.324
H 2.704 0.735 1.077
C 3.095 -1.087 2.169
C -2.172 2.068 -1.220
C 0.851 0.331 -2.763
C -3.092 -0.450 -3.680
H -2.545 1.510 -0.359
H 2.975 -2.157 2.002
C -0.231 0.775 -1.789
H 0.946 -0.748 -2.861
H 2.740 0.301 3.781
C -0.940 2.923 -0.805
H 0.382 1.408 0.728
H -0.680 -1.701 -1.789
H 0.697 0.782 -3.748